# Calculated geometry (isolated molecules, Å, at the energy minimum)

37
C13H23N
C -0.6310 3.2511 0.7436
H -2.4761 4.1206 -0.0603
C -0.2563 -1.0530 0.2616
C 2.0035 -2.7598 -1.3234
H -3.0408 1.9239 -0.6391
H 2.6444 -3.5713 -1.6716
H -3.6073 1.7558 1.0171
H -1.7322 -0.1993 -1.0652
C -0.3823 1.8778 0.1297
H 1.0582 1.1064 1.5120
H 3.3450 -1.0923 -1.4939
N 2.1912 -0.8834 0.2900
C 0.9185 -3.2978 -0.3925
H 0.6324 -4.2956 -0.7308
H 1.3079 -3.4019 0.6217
H -1.1535 -2.9738 0.0853
H -2.5456 3.7899 1.6556
H 0.9606 -0.1262 -1.2655
H -1.4186 0.9482 1.7340
C -1.5753 -0.3099 0.0146
H -2.4045 -0.9151 0.3911
C -2.7374 1.9978 0.4079
C -0.3381 -2.4293 -0.3984
H -0.1129 4.0547 0.2215
H 3.7183 -2.1832 -0.1607
H -0.5018 1.9555 -0.9596
C -2.1724 3.4094 0.7062
C 2.8981 -1.6959 -0.6908
H 1.7783 1.7565 0.0384
H 1.5193 -2.3543 -2.2150
C 0.9295 1.1856 0.4261
H -0.2750 3.2491 1.7763
H -0.6441 -2.2927 -1.4423
H 2.8276 -0.1871 0.6523
C 0.9676 -0.2245 -0.1679
C -1.5575 1.0628 0.6505
H -0.1378 -1.1984 1.3415

Structure: C1CC[C@@H]2C[C@@H]3CCC[C@H]3C[C@H]2NC1

38
C14H24
C -0.6145 -0.9787 1.1054
H 2.6489 0.0257 2.7833
H 0.6725 0.0063 -3.7409
H -0.8361 2.5769 -1.4047
H 0.2930 -2.6056 2.1081
C -0.9278 1.3210 -3.1704
C -0.7961 -1.7914 -0.2032
C 0.8620 1.1941 0.9238
C 0.5316 -1.5536 1.9350
H 1.2258 -1.6009 3.9652
H -0.4004 -2.1163 -3.0766
H -0.1841 -0.5928 3.7246
H -0.6065 2.1113 -3.8504
H -2.0219 1.3190 -3.1817
H 0.2288 1.8757 2.8593
H -0.7948 -0.2267 -4.6730
C 1.1472 1.5017 2.3950
C 0.7764 -0.8768 3.2827
C -0.3393 -0.8597 -1.3137
H -1.9644 0.4163 -0.8787
H -1.5168 -1.0768 1.7138
C -0.4187 -0.0315 -3.6676
H -1.2281 1.1150 1.2069
C -0.8110 -1.1678 -2.7234
H 0.6462 1.6993 -1.7584
H 1.4568 -1.5494 1.3491
H 0.8573 2.1438 0.3867
H -1.8498 -2.0358 -0.3602
H -1.9012 -1.2744 -2.7130
H -0.2442 -2.7323 -0.1751
H 1.8705 2.3186 2.4468
C -0.8682 0.4845 -0.8292
C -0.4867 0.5208 0.6651
H 1.9039 0.6866 4.2240
C -0.4441 1.6171 -1.7498
H 1.6849 0.6103 0.4999
C 1.6907 0.3380 3.2107
H 0.7580 -0.8113 -1.3153

Structure: C1CC[C@@H]2C[C@H]3CCCC[C@@H]3[C@@H]2CC1

38
C14H24
C 2.9898 1.0467 1.7062
H -2.4815 -0.0224 1.5907
H -0.8790 -1.5419 0.4418
C -2.3651 -0.0093 0.5048
H -0.9875 0.5144 -1.7711
C 1.3542 -0.2402 -0.3964
H -1.7864 -1.3711 -3.1769
C 0.5856 0.1113 2.0132
H 1.3132 2.0567 2.5583
H 1.9191 1.4558 -1.5819
H 1.8914 -1.0227 0.1458
H 1.9244 0.7535 3.5520
H -4.0408 -1.5918 -2.0995
C -1.8847 -1.3945 -2.0895
C 2.8468 1.7269 0.3400
H 3.2197 0.3304 -1.2664
C 1.6938 1.0313 2.5209
H -4.4340 -0.5154 0.1065
H 3.8036 2.1637 0.0489
H -1.7298 -2.4322 -1.7755
H 0.8766 -0.9325 2.1729
H 3.7356 1.5931 2.2868
C -0.9924 -0.5049 0.0904
C 0.6318 -0.8853 -1.6092
H 3.3796 0.0315 1.5901
H 0.0507 1.3390 0.3294
H -3.3598 -1.8945 0.2493
C -0.8385 -0.5182 -1.4266
H 1.0407 -0.5394 -2.5597
C -3.4386 -0.8796 -0.1521
C 2.3630 0.8277 -0.8037
H 0.7374 -1.9724 -1.5866
C 0.2371 0.2775 0.5414
H -2.4836 1.0302 0.1803
H -3.4629 0.0639 -2.0837
H -0.3062 0.2800 2.6234
H 2.1595 2.5685 0.4577
C -3.2825 -0.9339 -1.6720

Structure: C1CC[C@@H]2C[C@H]3CCCC[C@@H]3[C@H]2CC1

38
C14H24
C 1.9610 -1.6126 1.4460
H -0.4004 1.7748 0.8194
H 4.0691 0.9445 2.4488
C -0.8018 0.7254 -1.0101
H -2.5153 1.9247 -0.5431
C 2.2640 1.2980 1.3141
H -3.7516 1.5278 -2.6524
H 0.2376 -0.4372 1.9120
C -1.3148 -0.5676 -0.3725
C -0.1530 -1.4485 0.0698
C -2.2581 -1.2986 -1.3217
H 1.8832 0.2781 -0.5258
H -2.3827 0.6493 -3.3118
H -1.6907 -1.6133 -2.2045
H -1.8866 -0.2835 0.5225
H -0.5346 -2.3539 0.5511
H 2.5103 -1.9317 0.5532
C -2.9130 0.8834 -2.3837
H 0.4039 -1.7750 -0.8171
H -1.5831 2.5235 -1.9059
H -2.6296 -2.2088 -0.8450
H 3.7452 -1.5258 2.6636
H 2.6387 2.2038 0.8317
H -0.2412 0.4423 -1.9126
C 0.1538 1.4485 -0.0691
C -1.9654 1.6131 -1.4382
H -4.0327 -0.1711 -0.8840
C 2.9100 -0.8801 2.3878
H 0.5355 2.3540 -0.5502
C 0.8003 -0.7239 1.0121
H 1.5756 -2.5187 1.9193
H 1.6997 1.6204 2.1962
C 3.4219 0.4085 1.7528
H 2.3782 -0.6367 3.3127
H -4.0622 -0.9467 -2.4581
H 4.0323 0.1593 0.8796
C 1.3156 0.5662 0.3706
C -3.4191 -0.4118 -1.7575

Structure: C1CC[C@@H]2C[C@@H]3CCCC[C@H]3C[C@H]2C1

38
C14H24
C 0.0087 0.5745 -1.3828
H -0.7508 4.7274 0.6175
C -0.6203 0.7949 1.0473
H 0.7494 -0.4477 2.1543
C 0.1200 1.4419 -0.1214
C 0.6055 -1.3071 0.1841
H -1.4272 2.7796 -0.7431
H -1.1716 -1.1846 -0.9755
H 0.8831 0.7538 -2.0150
C -0.6179 1.6990 2.2772
H 0.1818 3.3039 -1.2065
C -0.0149 -0.5755 1.3822
H -0.1411 -1.4736 -3.1965
H -1.6622 0.6558 0.7306
H -0.7905 -1.2079 1.8235
H -1.1881 1.2280 3.0816
C -0.3920 2.8540 -0.3924
H 0.7823 -3.7736 -2.9057
C -0.1118 -0.9314 -1.1106
H 1.1457 -3.0573 1.3209
H -0.8589 0.9003 -1.9638
C 0.5923 -2.8168 0.4097
H -2.2037 3.0291 1.6873
H 1.1764 1.5141 0.1683
H 1.6509 -0.9897 0.0762
H 0.4144 1.7849 2.6342
C 1.1444 -3.5907 -0.7803
H 1.4563 -1.4378 -2.4722
C -1.1514 3.0943 1.9794
C -0.3565 3.7366 0.8484
H -0.6661 -3.5607 -1.9370
H -0.4442 -3.1261 0.5826
H 2.2003 -3.3407 -0.9208
C 0.3734 -3.2383 -2.0473
H 0.6803 3.8736 1.1702
C 0.4173 -1.7362 -2.2947
H -1.1088 3.7130 2.8770
H 1.0952 -4.6634 -0.5875

Structure: C1CC[C@@H]2C[C@H]3CCCC[C@@H]3C[C@H]2C1